Calculated positions (Å), relaxed molecules. Atoms in the order of the SMILES, hydrogens last

C1: at (-0.969, 4.862, -0.146)
C2: at (0.036, 3.881, 0.364)
O3: at (1.044, 4.132, 0.961)
O4: at (-0.355, 2.605, 0.052)
C5: at (0.465, 1.586, 0.461)
C6: at (0.151, 0.324, 0.147)
C7: at (0.993, -0.770, 0.568)
C8: at (0.813, -2.088, 0.318)
C9: at (-0.302, -2.599, -0.441)
C10: at (-0.624, -3.861, -0.770)
N11: at (0.123, -5.046, -0.410)
O12: at (-0.338, -6.105, -0.826)
O13: at (1.139, -4.948, 0.266)
H14: at (-1.936, 4.660, 0.309)
H15: at (-1.079, 4.745, -1.222)
H16: at (-0.643, 5.867, 0.093)
H17: at (1.335, 1.885, 1.026)
H18: at (-0.747, 0.146, -0.428)
H19: at (1.868, -0.492, 1.146)
H20: at (1.531, -2.794, 0.698)
H21: at (-1.011, -1.874, -0.819)
H22: at (-1.493, -4.117, -1.350)

SMILES: CC(=O)O/C=C/C=C\C=C/[N+](=O)[O-]

C1: at (2.327, -0.113, -0.407)
C2: at (0.871, -0.435, -0.076)
C3: at (0.660, -0.322, 1.432)
C4: at (0.552, -1.855, -0.536)
C5: at (-0.007, 0.591, -0.826)
C6: at (-1.473, 0.497, -0.497)
O7: at (-2.187, -0.403, -0.891)
C8: at (-2.072, 1.586, 0.363)
O9: at (-3.417, 1.339, 0.641)
H10: at (2.594, 0.889, -0.071)
H11: at (2.994, -0.824, 0.082)
H12: at (2.503, -0.172, -1.482)
H13: at (1.337, -0.998, 1.954)
H14: at (-0.359, -0.590, 1.715)
H15: at (0.862, 0.691, 1.785)
H16: at (0.720, -1.962, -1.607)
H17: at (-0.483, -2.120, -0.332)
H18: at (1.200, -2.564, -0.018)
H19: at (0.346, 1.598, -0.588)
H20: at (0.104, 0.434, -1.900)
H21: at (-1.489, 1.661, 1.288)
H22: at (-1.946, 2.534, -0.172)
H23: at (-3.635, 0.537, 0.146)

SMILES: CC(C)(C)CC(=O)CO